# Effects of one substituent, calculated (gas phase, 298.15 K, from a machine-learned potential, ±2 kJ/mol)

## Bond dissociation enthalpy

substituent: molecule; product; bond dissociation enthalpy (kJ/mol)
chloro: CCCC(O)CCl; [CH2]CC + O[CH]CCl; 360.0
nitro: CCCC(O)C[N+](=O)[O-]; [CH2]CC + O=[N+]([O-])C[CH]O; 359.9
ethynyl: C#CCC(O)CCC; C#CC[CH]O + [CH2]CC; 366.8
hydroxy: CCCC(O)CO; [CH2]CC + O[CH]CO; 358.9
methylthio: CCCC(O)CSC; [CH2]CC + CSC[CH]O; 357.1
ethyl: CCCC(O)CCC; [CH2]CC + CCC[CH]O; 361.0
mercapto: CCCC(O)CS; [CH2]CC + O[CH]CS; 358.2
methylsulfonyl: CCCC(O)CS(C)(=O)=O; [CH2]CC + CS(=O)(=O)C[CH]O; 349.0
carbamoyl: CCCC(O)CC(N)=O; [CH2]CC + NC(=O)C[CH]O; 355.8
methoxycarbonyl: CCCC(O)CC(=O)OC; [CH2]CC + COC(=O)C[CH]O; 362.1
acetyl: CCCC(O)CC(C)=O; [CH2]CC + CC(=O)C[CH]O; 361.1
bromo: CCCC(O)CBr; [CH2]CC + O[CH]CBr; 350.3
vinyl: C=CCC(O)CCC; C=CC[CH]O + [CH2]CC; 362.0
amino: CCCC(O)CN; [CH2]CC + NC[CH]O; 358.2
isopropyl: CCCC(O)CC(C)C; [CH2]CC + CC(C)C[CH]O; 358.5
formyl: CCCC(O)CC=O; [CH2]CC + O=CC[CH]O; 360.8
benzyl: CCCC(O)CCc1ccccc1; [CH2]CC + O[CH]CCc1ccccc1; 358.9
aminomethyl: CCCC(O)CCN; [CH2]CC + NCC[CH]O; 354.4
fluoro: CCCC(O)CF; [CH2]CC + O[CH]CF; 363.7
cyano: CCCC(O)CC#N; [CH2]CC + N#CC[CH]O; 369.9

cyano: N#Cc1ccc(C2CC2)o1; N#Cc1[c]cc(C2CC2)o1 + [H]; 501.7
vinyl: C=Cc1ccc(C2CC2)o1; C=Cc1[c]cc(C2CC2)o1 + [H]; 500.8
acetyl: CC(=O)c1ccc(C2CC2)o1; CC(=O)c1[c]cc(C2CC2)o1 + [H]; 499.3
H: c1coc(C2CC2)c1; [c]1coc(C2CC2)c1 + [H]; 500.6
mercapto: Sc1ccc(C2CC2)o1; Sc1[c]cc(C2CC2)o1 + [H]; 502.3
isopropyl: CC(C)c1ccc(C2CC2)o1; CC(C)c1[c]cc(C2CC2)o1 + [H]; 499.7
dimethylamino: CN(C)c1ccc(C2CC2)o1; CN(C)c1[c]cc(C2CC2)o1 + [H]; 502.4
cyclopropyl: c1cc(C2CC2)oc1C1CC1; [c]1cc(C2CC2)oc1C1CC1 + [H]; 498.0
carboxy: O=C(O)c1ccc(C2CC2)o1; O=C(O)c1[c]cc(C2CC2)o1 + [H]; 504.2
ethyl: CCc1ccc(C2CC2)o1; CCc1[c]cc(C2CC2)o1 + [H]; 500.2
amino: Nc1ccc(C2CC2)o1; Nc1[c]cc(C2CC2)o1 + [H]; 503.2
phenyl: c1ccc(-c2ccc(C3CC3)o2)cc1; [c]1cc(C2CC2)oc1-c1ccccc1 + [H]; 499.3
bromo: Brc1ccc(C2CC2)o1; Brc1[c]cc(C2CC2)o1 + [H]; 505.7
methylthio: CSc1ccc(C2CC2)o1; CSc1[c]cc(C2CC2)o1 + [H]; 501.6
carbamoyl: NC(=O)c1ccc(C2CC2)o1; NC(=O)c1[c]cc(C2CC2)o1 + [H]; 504.7
methyl: Cc1ccc(C2CC2)o1; Cc1[c]cc(C2CC2)o1 + [H]; 500.2
nitro: O=[N+]([O-])c1ccc(C2CC2)o1; O=[N+]([O-])c1[c]cc(C2CC2)o1 + [H]; 509.6
hydroxymethyl: OCc1ccc(C2CC2)o1; OCc1[c]cc(C2CC2)o1 + [H]; 499.4
acetoxy: CC(=O)Oc1ccc(C2CC2)o1; CC(=O)Oc1[c]cc(C2CC2)o1 + [H]; 505.9
hydroxy: Oc1ccc(C2CC2)o1; Oc1[c]cc(C2CC2)o1 + [H]; 508.1

## Proton affinity

substituent: molecule; product; proton affinity (kJ/mol)
cyclopropyl: N#Cc1ccc(CC(C(=O)O)C2CC2)cc1; N#Cc1ccc(CC(C(O)=[OH+])C2CC2)cc1; 814.6
2-thienyl: N#Cc1ccc(CC(C(=O)O)c2cccs2)cc1; N#Cc1ccc(CC(C(O)=[OH+])c2cccs2)cc1; 822.6
cyano: N#Cc1ccc(CC(C#N)C(=O)O)cc1; N#Cc1ccc(CC(C#N)C(O)=[OH+])cc1; 757.8
H: N#Cc1ccc(CCC(=O)O)cc1; N#Cc1ccc(CCC(O)=[OH+])cc1; 805.6
difluoromethyl: N#Cc1ccc(CC(C(=O)O)C(F)F)cc1; N#Cc1ccc(CC(C(O)=[OH+])C(F)F)cc1; 779.1
trifluoromethyl: N#Cc1ccc(CC(C(=O)O)C(F)(F)F)cc1; N#Cc1ccc(CC(C(O)=[OH+])C(F)(F)F)cc1; 764.6